# Calculated bond lengths and angles of OC[C@@H]1CN(S)CCO1 (isolated molecules, atoms numbered as in the SMILES, hydrogens last)

bond: length (Å)
- O1-C2: 1.411
- C2-C3: 1.511
- C3-C4: 1.517
- C4-N5: 1.461
- N5-S6: 1.691
- N5-C7: 1.460
- C7-C8: 1.515
- C8-O9: 1.416
- O9-C3: 1.422

angle: value (degrees)
- O1-C2-C3: 111.3
- C2-C3-C4: 112.6
- C2-C3-O9: 106.0
- C4-C3-O9: 110.4
- C3-C4-N5: 109.4
- C4-N5-S6: 113.8
- C4-N5-C7: 110.8
- S6-N5-C7: 113.9
- N5-C7-C8: 109.1
- C7-C8-O9: 110.8
- C8-O9-C3: 110.9